**Isomers, computed (gas phase, 298.15 K)**

C17H23F2NO2 (±0.3 kcal/mol)

| isomer | ΔH relative to the lowest isomer listed (kcal/mol) |
| --- | --- |
| Cc1ccc(/C(=N\O)C(F)F)c(COC2CCCCCC2)c1 | 0.0 |
| Cc1ccc(/C(=N/O)C(F)F)c(COC2CCCCCC2)c1 | 1.5 |

C8H13BrO2S (±0.5 kcal/mol)

| isomer | ΔH relative to the lowest isomer listed (kcal/mol) |
| --- | --- |
| CS[C@H]1CC[C@H](Br)[C@H](C(=O)O)C1 | 0.0 |
| CS(=O)(=O)[C@H]1[C@H]2CC[C@H](Br)C[C@H]21 | 43.3 |
| COC(=O)[C@H]1C[C@H](Br)CC[C@@H]1S | 7.0 |

C6H10N2 (±0.4 kcal/mol)

| isomer | ΔH relative to the lowest isomer listed (kcal/mol) |
| --- | --- |
| N[C@@H]1C=C[C@@H](N)C=C1 | 26.1 |
| CC#CCC(=N)CN | 48.3 |
| C#CN1CCNCC1 | 59.3 |
| CCc1cc(C)[nH]n1 | 7.9 |
| CN1CC[C@H](C#N)C1 | 16.6 |
| N#CC[C@H]1CC[C@@H]1N | 22.3 |
| CN(C)c1ccc[nH]1 | 19.0 |
| N#CCNCC1CC1 | 36.0 |
| CC(C)c1cnc[nH]1 | 0.0 |
| CCC/C=N/CC#N | 22.4 |
| C#CC1NCCCN1 | 53.2 |
| CC/C(CC#N)=N\C | 19.4 |

C3H4FNO3 (±0.4 kcal/mol)

| isomer | ΔH relative to the lowest isomer listed (kcal/mol) |
| --- | --- |
| O=[N+]([O-])/C=C/[C@H](O)F | 48.9 |
| O=C[C@H](NF)C(=O)O | 19.5 |
| O=C[C@H](F)C[N+](=O)[O-] | 46.1 |
| CC(=O)N(F)C(=O)O | 0.0 |
| O=C(O)/C(CF)=N/O | 5.6 |

C11H14O3S (±0.2 kcal/mol)

| isomer | ΔH relative to the lowest isomer listed (kcal/mol) |
| --- | --- |
| CS(=O)(=O)c1cccc(/C=C/CCO)c1 | 0.0 |
| CS(=O)(=O)c1cccc(/C=C\CCO)c1 | 0.1 |

C6H7NO2 (±0.4 kcal/mol)

| isomer | ΔH relative to the lowest isomer listed (kcal/mol) |
| --- | --- |
| NC(=O)Cc1ccco1 | 1.0 |
| N#CC[C@H](C=O)[C@@H]1CO1 | 42.3 |
| CC(=O)c1cc(C)on1 | 28.9 |
| N#CC[C@H]1COC(=O)C1 | 0.0 |
| C=Cc1coc(CO)n1 | 24.5 |
| CC(=O)[C@H](C=O)CC#N | 15.0 |
| N#C[C@H]1C[C@H](C=O)CO1 | 25.8 |
| N#CCCC(C=O)C=O | 20.9 |
| Nc1ccc(OO)cc1 | 62.5 |
| CC(=O)Cc1ccno1 | 34.2 |
| CCc1cc(C=O)on1 | 38.7 |
| C#C[C@](O)(C#N)COC | 70.7 |

C16H16 (±0.7 kcal/mol)

| isomer | ΔH relative to the lowest isomer listed (kcal/mol) |
| --- | --- |
| CC/C=C/c1cccc(-c2ccccc2)c1 | 0.7 |
| C/C(=C/c1ccc(C)cc1)c1ccccc1 | 0.0 |
| C=C[C@H](c1ccccc1)c1ccc(C)cc1 | 6.3 |

C10H13FO (±0.5 kcal/mol)

| isomer | ΔH relative to the lowest isomer listed (kcal/mol) |
| --- | --- |
| F[C@H](CC1CCC1)c1ccco1 | 27.8 |
| CC(C)COc1cccc(F)c1 | 0.0 |
| COCCCc1ccc(F)cc1 | 6.3 |